# Heats of reaction (computed, gas phase, 298.15 K, machine-learned potential, ±0.02 eV)

reaction: type | reaction enthalpy (eV)
C=CCC(O)CC(N)=O + hydrogen ([H][H]) ⇌ CCCC(O)CC(N)=O: hydrogenation of the C=C bond | -1.259
C=CCC(O)CC(N)=O + 1,3-butadiene (C=CC=C) ⇌ NC(=O)CC(O)CC1CC=CCC1: Diels-Alder reaction with 1,3-butadiene | -1.676
COOC[SiH3] + chlorine (ClCl) ⇌ COOC([SiH3])Cl + hydrogen chloride (Cl): chlorination of a saturated carbon | -1.398
COOC[SiH3] + chlorine (ClCl) ⇌ [SiH3]COOCCl + hydrogen chloride (Cl): chlorination of a saturated carbon | -1.384
C=CN(C)CCCO + methane (C) ⇌ C=CN(C)C + 1-propanol (CCCO): exchange of groups with methane | 0.250
C=CN(C)CCCO ⇌ C=CN(C)CCC=O + hydrogen ([H][H]): loss of hydrogen from the alcohol | 0.802
OCCC1C=CCCC1 + hydrogen bromide (Br) ⇌ OCCC1CCCCC1Br: addition of hydrogen bromide to the C=C bond | -0.820
OCCC1C=CCCC1 + hydrogen chloride (Cl) ⇌ OCCC1CCCCC1Cl: addition of hydrogen chloride to the C=C bond | -0.751
CCN=CCS + methane (C) ⇌ CC=NCC + methanethiol (CS): exchange of groups with methane | 0.140
CCN=CCS + hydrogen ([H][H]) ⇌ CCNCCS: hydrogenation of the C=N bond | -0.873
CCC1CCN(O)C1 + chlorine (ClCl) ⇌ CCC1CC(Cl)N(O)C1 + hydrogen chloride (Cl): chlorination of a saturated carbon | -1.389
CCC1CCN(O)C1 + chlorine (ClCl) ⇌ ON1CCC(CCCl)C1 + hydrogen chloride (Cl): chlorination of a saturated carbon | -1.252